Computed deprotonation enthalpies (isolated molecules, 298.15 K, from a machine-learned potential, ±0.5 kcal/mol):

**CCC1CC(F)OC1=O**

ion formed         atom  deprotonation enthalpy (kcal/mol)
CC[C-]1CC(F)OC1=O  C     361.0

**CC(=O)C(C)(C)CC(C)(C)C**

ion formed                   atom  deprotonation enthalpy (kcal/mol)
[CH2-]C(=O)C(C)(C)CC(C)(C)C  C     364.0